Vibrations of O=C(CCF)SCc1ccc(Cl)cc1, C10H10ClFOS, calculated (isolated molecules, harmonic)

Harmonic vibrations (cm^-1): 14, 29, 38, 58, 87, 113, 148, 186, 242, 282, 302, 352, 376, 409, 415, 444, 495, 520, 552, 642, 653, 711, 728, 747, 830, 841, 854, 875, 876, 964, 966, 987, 1036, 1043, 1083, 1119, 1120, 1124, 1181, 1198, 1232, 1234, 1279, 1284, 1311, 1340, 1386, 1427, 1441, 1455, 1458, 1515, 1531, 1622, 1647, 1740, 3052, 3076, 3076, 3111, 3137, 3139, 3178, 3200, 3214, 3216
Zero-point energy: 472 kJ/mol
Entropy at 298.15 K (vibrations below 60 cm^-1 counted as 60): 501.9 J/(mol K)
Rotational constants (GHz): 1.407, 0.202, 0.189